# Reaction energies, computed (gas phase, 298.15 K, ±3 kJ/mol)

| reaction | type | ΔH (kJ/mol) | ΔG (kJ/mol) |
| --- | --- | --- | --- |
| CC(=C=O)CCl + hydrogen chloride, Cl = CC(C)=C=O + chlorine, ClCl | reverse of the chlorination of a saturated carbon | 118.8 | 118.9 |
| ethane, CC + CC=C=O = CC(C)=C=O + methane, C | reverse of the exchange of groups with methane | -13.6 | -9.2 |
| CC(CCl)CC(=C=O)S(C)=O + hydrogen chloride, Cl = CC(C)CC(=C=O)S(C)=O + chlorine, ClCl | reverse of the chlorination of a saturated carbon | 128.7 | 123.0 |
| CC(=C=O)S(C)=O + isobutane, CC(C)C = CC(C)CC(=C=O)S(C)=O + methane, C | reverse of the exchange of groups with methane | -13.6 | -6.3 |
| CC(C)CC(=C=O)S(=O)CCl + hydrogen chloride, Cl = CC(C)CC(=C=O)S(C)=O + chlorine, ClCl | reverse of the chlorination of a saturated carbon | 107.3 | 104.3 |
| ethane, CC + CCCC(=C=O)S(C)=O = CC(C)CC(=C=O)S(C)=O + methane, C | reverse of the exchange of groups with methane | -18.5 | -15.0 |